Bond strengths (computed, isolated molecules, 298.15 K, some bonds left out, machine-learned potential, ±0.5 kcal/mol)

**N#CCC(=O)C=CCCc1ccccc1**

bond: radicals formed | bond dissociation enthalpy (kcal/mol)
- C-C: [C]#N + [CH2]C(=O)C=CCCc1ccccc1 | 114.7
- C-H: N#CCC(=O)C=CCCc1cc[c]cc1 + [H] (hydrogen atom) | 112.8
- C-H: N#CCC(=O)C=CCCc1c[c]ccc1 + [H] (hydrogen atom) | 112.5
- C-H: N#CCC(=O)C=CCCc1[c]cccc1 + [H] (hydrogen atom) | 112.3
- C-H: N#CCC(=O)[C]=CCCc1ccccc1 + [H] (hydrogen atom) | 107.6
- C-H: N#CCC(=O)C=[C]CCc1ccccc1 + [H] (hydrogen atom) | 107.0
- C-C: [CH2]CC=CC(=O)CC#N + [c]1ccccc1 (phenyl radical) | 105.0
- C-C: [CH]=CC(=O)CC#N + [CH2]Cc1ccccc1 | 104.2
- C-C: N#CC[C]=O + [CH]=CCCc1ccccc1 | 101.0
- C-H: N#C[CH]C(=O)C=CCCc1ccccc1 + [H] (hydrogen atom) | 90.8
- C-H: N#CCC(=O)C=CC[CH]c1ccccc1 + [H] (hydrogen atom) | 90.7
- C-H: N#CCC(=O)C=C[CH]Cc1ccccc1 + [H] (hydrogen atom) | 83.2
- C-C: [CH2]C#N + O=[C]C=CCCc1ccccc1 | 75.7
- C-C: [CH2]C=CC(=O)CC#N + [CH2]c1ccccc1 (benzyl radical) | 61.3

**N#CCC=CC(=O)CBr**

- C-H: N#CC[C]=CC(=O)CBr + [H] (hydrogen atom) | 111.0
- C-H: N#CCC=[C]C(=O)CBr + [H] (hydrogen atom) | 110.6
- C-C: [C]#N + [CH2]C=CC(=O)CBr | 101.7
- C-C: [CH]=CCC#N + O=[C]CBr | 96.4
- C-C: [CH2]C#N + [CH]=CC(=O)CBr | 94.1
- C-H: N#CCC=CC(=O)[CH]Br + [H] (hydrogen atom) | 93.5
- C-C: N#CCC=C[C]=O + [CH2]Br | 81.7
- C-H: N#C[CH]C=CC(=O)CBr + [H] (hydrogen atom) | 79.9
- C-Br: [CH2]C(=O)C=CCC#N + [Br] (bromine atom) | 61.7

**N#CCC=CC(=O)CC#N**

- C-H: N#CCC=[C]C(=O)CC#N + [H] (hydrogen atom) | 111.4
- C-C: [CH2]C(=O)C=CCC#N + [C]#N | 110.6
- C-H: N#CC[C]=CC(=O)CC#N + [H] (hydrogen atom) | 109.5
- C-C: [C]#N + [CH2]C=CC(=O)CC#N | 100.4
- C-C: [CH]=CCC#N + N#CC[C]=O | 98.4
- C-C: [CH2]C#N + [CH]=CC(=O)CC#N | 93.2
- C-H: N#C[CH]C(=O)C=CCC#N + [H] (hydrogen atom) | 88.8
- C-H: N#C[CH]C=CC(=O)CC#N + [H] (hydrogen atom) | 79.9
- C-C: N#CCC=C[C]=O + [CH2]C#N | 74.2

**N#CCC=CC(=O)CC1CC1**

- C-H: N#CCC=[C]C(=O)CC1CC1 + [H] (hydrogen atom) | 111.1
- C-H: N#CC[C]=CC(=O)CC1CC1 + [H] (hydrogen atom) | 110.5
- C-H: N#CCC=CC(=O)CC1[CH]C1 + [H] (hydrogen atom) | 109.0
- C-H: N#CCC=CC(=O)C[C]1CC1 + [H] (hydrogen atom) | 106.8
- C-C: [C]#N + [CH2]C=CC(=O)CC1CC1 | 102.6
- C-C: [CH]=CCC#N + O=[C]CC1CC1 | 97.0
- C-C: [CH2]C#N + [CH]=CC(=O)CC1CC1 | 93.7
- C-C: [CH2]C(=O)C=CCC#N + [CH]1CC1 | 92.0
- C-H: N#CCC=CC(=O)[CH]C1CC1 + [H] (hydrogen atom) | 86.5
- C-C: N#CCC=C[C]=O + [CH2]C1CC1 | 81.5
- C-H: N#C[CH]C=CC(=O)CC1CC1 + [H] (hydrogen atom) | 80.0

**N#CCC=CC(=O)CCO**

- C-H: N#CCC=[C]C(=O)CCO + [H] (hydrogen atom) | 112.7
- C-H: N#CC[C]=CC(=O)CCO + [H] (hydrogen atom) | 110.7
- C-C: [C]#N + [CH2]C=CC(=O)CCO | 102.1
- C-C: [CH]=CCC#N + O=[C]CCO | 98.2
- C-O: [CH2]CC(=O)C=CCC#N + [OH] (hydroxyl radical) | 95.9
- C-H: N#CCC=CC(=O)C[CH]O + [H] (hydrogen atom) | 94.9
- C-C: [CH2]C#N + [CH]=CC(=O)CCO | 94.1
- C-H: N#CCC=CC(=O)[CH]CO + [H] (hydrogen atom) | 92.9
- C-C: N#CCC=C[C]=O + [CH2]CO | 87.0
- C-C: [CH2]C(=O)C=CCC#N + [CH2]O | 82.6
- C-H: N#C[CH]C=CC(=O)CCO + [H] (hydrogen atom) | 80.0

**N#CCC=CC(=O)CF**

- C-H: N#CCC=[C]C(=O)CF + [H] (hydrogen atom) | 111.0
- C-H: N#CC[C]=CC(=O)CF + [H] (hydrogen atom) | 110.6
- C-F: [CH2]C(=O)C=CCC#N + [F] (fluorine atom) | 102.8
- C-C: [C]#N + [CH2]C=CC(=O)CF | 100.9
- C-C: [CH]=CCC#N + O=[C]CF | 97.8
- C-C: [CH2]C#N + [CH]=CC(=O)CF | 94.6
- C-H: N#CCC=CC(=O)[CH]F + [H] (hydrogen atom) | 90.0
- C-C: N#CCC=C[C]=O + [CH2]F | 83.0
- C-H: N#C[CH]C=CC(=O)CF + [H] (hydrogen atom) | 79.5

**N#CCC=CC(=O)CN**

- C-H: N#CCC=[C]C(=O)CN + [H] (hydrogen atom) | 111.5
- C-H: N#CC[C]=CC(=O)CN + [H] (hydrogen atom) | 110.5
- C-C: [C]#N + [CH2]C=CC(=O)CN | 102.4
- N-H: N#CCC=CC(=O)C[NH] + [H] (hydrogen atom) | 100.6
- C-C: [CH]=CCC#N + NC[C]=O | 96.8
- C-C: [CH2]C#N + [CH]=CC(=O)CN | 93.6
- C-H: N#C[CH]C=CC(=O)CN + [H] (hydrogen atom) | 80.1
- C-N: [CH2]C(=O)C=CCC#N + [NH2] (amino radical) | 80.0
- C-C: N#CCC=C[C]=O + [CH2]N | 78.0
- C-H: N#CCC=CC(=O)[CH]N + [H] (hydrogen atom) | 73.7

**NC(=O)CC(=O)C=CCBr**

- N-H: [NH]C(=O)CC(=O)C=CCBr + [H] (hydrogen atom) | 115.1
- C-H: NC(=O)CC(=O)[C]=CCBr + [H] (hydrogen atom) | 110.2
- C-H: NC(=O)CC(=O)C=[C]CBr + [H] (hydrogen atom) | 109.1
- C-N: [NH2] (amino radical) + O=[C]CC(=O)C=CCBr | 101.3
- C-C: [CH]=CC(=O)CC(N)=O + [CH2]Br | 100.6
- C-C: NC(=O)C[C]=O + [CH]=CCBr | 97.9
- C-H: NC(=O)[CH]C(=O)C=CCBr + [H] (hydrogen atom) | 90.9
- C-H: NC(=O)CC(=O)C=C[CH]Br + [H] (hydrogen atom) | 83.8
- C-C: N[C]=O + [CH2]C(=O)C=CCBr | 82.1
- C-C: [CH2]C(N)=O + O=[C]C=CCBr | 81.5
- C-Br: [CH2]C=CC(=O)CC(N)=O + [Br] (bromine atom) | 52.9